**Computed electron affinities of radicals (isolated molecules, 298.15 K, from a machine-learned potential, ±1.9 kJ/mol)**

radical: anion | electron affinity (kJ/mol)
- C#C[C](C#N)CCN: C#C[C-](C#N)CCN | 200.6
- [O]CCC(Br)CF: [O-]CCC(Br)CF | 237.7
- [O]CC(Br)Br: [O-]CC(Br)Br | 260.1
- [C]#CC(C#N)CCN: [C-]#CC(C#N)CCN | 346.6